Geometry and vibrations (computed, gas phase, Å, at the energy minimum)

C[Si](C)(C)[C@]1(C(F)F)C[C@@H](N)c2nccnc2[C@H]1F, C12H18F3N3Si

37
C[Si](C)(C)[C@]1(C(F)F)C[C@@H](N)c2nccnc2[C@H]1F C12H18F3N3Si
H 0.702 -0.867 -1.537
H 0.180 2.845 -1.849
N -2.861 -1.555 -1.161
H 2.657 2.396 1.570
H -0.497 1.224 -1.966
H 2.620 0.293 -2.110
C 1.766 2.671 1.008
H -4.649 1.057 -0.028
C -0.508 -0.060 1.319
C -3.879 -0.705 -1.002
C -3.816 0.375 -0.130
Si 1.333 1.379 -0.263
F -0.631 -1.012 2.363
H 2.951 2.017 -1.983
H -0.541 0.907 1.816
C -0.130 1.976 -1.265
H 1.653 -1.753 1.965
H 1.552 -2.018 -0.537
N -2.735 0.619 0.614
H 0.958 2.837 1.721
N -0.513 -3.262 0.488
C 0.807 -0.288 0.562
C -0.579 -2.222 -0.540
C -1.725 -0.233 0.462
H 3.690 0.889 -0.842
H 1.960 3.618 0.501
H -1.263 -3.926 0.343
C 1.844 -0.757 1.571
F 1.922 0.105 2.621
H -4.767 -0.886 -1.593
C 0.684 -1.360 -0.562
C -1.778 -1.315 -0.423
H -0.965 2.281 -0.634
H -0.656 -2.732 -1.500
H -0.652 -2.862 1.407
F 3.083 -0.779 0.997
C 2.783 1.107 -1.403

Vibrational wavenumbers, cm⁻¹: 25, 52, 74, 95, 113, 125, 134, 152, 169, 179, 191, 195, 199, 210, 222, 238, 254, 256, 278, 292, 301, 331, 340, 364, 392, 493, 526, 534, 560, 603, 614, 631, 651, 679, 691, 702, 703, 754, 773, 777, 825, 841, 864, 869, 876, 880, 891, 901, 921, 961, 970, 993, 1017, 1078, 1097, 1098, 1125, 1152, 1180, 1191, 1215, 1227, 1247, 1256, 1290, 1294, 1295, 1303, 1356, 1364, 1372, 1390, 1394, 1404, 1426, 1445, 1456, 1458, 1462, 1469, 1472, 1479, 1495, 1502, 1590, 1618, 1671, 3024, 3031, 3034, 3038, 3082, 3099, 3102, 3106, 3110, 3112, 3116, 3117, 3131, 3135, 3181, 3198, 3505, 3589
Zero-point energy: 184.8 kcal/mol
Entropy at 298.15 K (vibrations below 60 cm^-1 counted as 60): 597.1 J/(mol K)
Rotational constants (GHz): 0.542, 0.297, 0.260

C[Si](C)(C)[C@]1(C(F)F)C[C@@H](N)c2nccnc2[C@@H]1F, C12H18F3N3Si

37
C[Si](C)(C)[C@]1(C(F)F)C[C@@H](N)c2nccnc2[C@@H]1F C12H18F3N3Si
Si -0.928 -0.704 -1.970
H 2.237 2.138 0.607
H -2.444 -0.034 -3.768
C 0.181 -1.083 0.607
H 2.872 0.485 4.824
H 0.936 0.253 -3.318
F 1.111 -1.800 -0.163
C -1.599 0.611 0.477
N 1.050 -1.494 2.822
F -2.617 -0.308 0.489
H -2.471 -2.431 -1.087
N 0.337 2.698 1.406
N 2.165 1.065 2.976
C -2.227 0.365 -2.775
C 1.471 0.669 1.903
C -0.397 0.035 -0.256
H -3.153 0.381 -2.203
C -1.594 -2.430 -1.733
H -0.845 -3.097 -1.307
C 0.921 -0.609 1.828
C 1.255 1.708 0.835
H -0.584 -1.796 0.914
C 1.747 -1.097 3.881
C 2.307 0.176 3.955
H 0.158 3.436 0.736
H -1.891 -2.838 -2.701
H -1.408 0.904 1.507
C 0.692 1.107 -0.452
H 1.518 0.643 -0.992
F -2.074 1.707 -0.172
H 1.859 -1.801 4.694
H -1.890 1.395 -2.895
H 0.280 -1.209 -4.042
H 1.377 -1.331 -2.665
H 0.771 3.121 2.217
C 0.564 -0.748 -3.094
H 0.315 1.914 -1.084

Vibrational wavenumbers, cm⁻¹: 40, 62, 88, 96, 101, 143, 153, 162, 164, 177, 182, 194, 199, 202, 217, 229, 241, 251, 280, 298, 316, 333, 360, 377, 396, 482, 534, 546, 562, 565, 611, 636, 659, 670, 691, 702, 704, 744, 773, 782, 794, 837, 868, 869, 877, 880, 907, 925, 939, 954, 995, 1010, 1034, 1072, 1082, 1086, 1130, 1165, 1174, 1192, 1206, 1236, 1259, 1266, 1285, 1288, 1291, 1298, 1353, 1370, 1371, 1376, 1386, 1417, 1428, 1454, 1458, 1462, 1466, 1471, 1474, 1484, 1488, 1501, 1590, 1620, 1649, 2991, 3029, 3030, 3032, 3050, 3097, 3100, 3105, 3109, 3112, 3127, 3130, 3131, 3134, 3179, 3196, 3493, 3583
Zero-point energy: 184.8 kcal/mol
Entropy at 298.15 K (vibrations below 60 cm^-1 counted as 60): 594.7 J/(mol K)
Rotational constants (GHz): 0.601, 0.271, 0.243

C[Si](C)(C)[C@]1([C@H](O)[N+](=O)[O-])CCCC[C@H]1C(F)(F)F, C11H20F3NO3Si

39
C[Si](C)(C)[C@]1([C@H](O)[N+](=O)[O-])CCCC[C@H]1C(F)(F)F C11H20F3NO3Si
H -1.965 -2.253 0.761
H -2.075 0.182 2.735
H 1.913 -0.380 1.868
H 0.241 -2.042 -0.272
H -3.272 1.329 -0.930
H 1.732 2.390 -1.911
C 1.468 0.326 -2.484
C 2.281 -1.691 -0.308
H -2.037 -1.959 -0.982
H 1.294 0.506 -3.545
H -1.832 1.823 2.119
O 0.160 -1.434 2.182
H -3.305 0.947 1.737
C 0.409 0.041 0.336
C 0.825 -0.293 1.779
H 0.223 -1.482 3.144
H 2.122 1.358 0.185
N 0.564 0.793 2.851
H 0.073 1.859 -1.994
H 2.533 0.120 -2.371
O 0.823 1.952 2.599
H -1.815 2.313 -0.928
F 2.677 -2.495 -1.303
C 1.087 1.344 -0.163
H -3.372 -1.462 0.047
C -2.284 -1.546 -0.004
C 1.069 1.555 -1.680
H -0.407 -0.673 -2.189
O 0.204 0.378 3.944
C -2.186 1.294 -1.046
C 0.854 -1.182 -0.540
C -2.228 0.836 1.879
H 0.608 2.201 0.306
Si -1.540 0.144 0.285
H -1.977 0.969 -2.064
C 0.653 -0.877 -2.029
F 3.201 -0.716 -0.214
F 2.386 -2.414 0.816
H 0.893 -1.761 -2.616

Vibrational wavenumbers, cm⁻¹: 49, 63, 71, 88, 100, 128, 154, 167, 172, 186, 200, 210, 217, 222, 237, 240, 248, 253, 266, 284, 292, 314, 324, 342, 384, 406, 442, 482, 502, 514, 544, 559, 574, 622, 652, 683, 688, 692, 700, 727, 774, 777, 779, 814, 830, 862, 864, 870, 874, 893, 915, 925, 962, 1002, 1051, 1079, 1088, 1109, 1137, 1167, 1174, 1188, 1216, 1221, 1273, 1287, 1290, 1294, 1300, 1313, 1319, 1330, 1366, 1374, 1387, 1391, 1399, 1404, 1416, 1437, 1461, 1465, 1469, 1474, 1477, 1487, 1500, 1504, 1507, 1519, 1617, 3026, 3029, 3032, 3033, 3050, 3052, 3058, 3062, 3088, 3092, 3101, 3105, 3107, 3107, 3114, 3120, 3128, 3128, 3140, 3758
Zero-point energy: 197.2 kcal/mol
Entropy at 298.15 K (vibrations below 60 cm^-1 counted as 60): 606.0 J/(mol K)
Rotational constants (GHz): 0.448, 0.329, 0.270

C[Si](C)(C)[C@]1([C@@H](O)[N+](=O)[O-])CCCC[C@@H]1C(F)(F)F, C11H20F3NO3Si

39
C[Si](C)(C)[C@]1([C@@H](O)[N+](=O)[O-])CCCC[C@@H]1C(F)(F)F C11H20F3NO3Si
H -2.133 0.860 1.913
H -0.174 1.948 -2.833
C -0.992 -1.182 -0.616
H -2.567 1.249 -2.522
H -0.683 2.100 -1.164
H -2.448 0.375 -0.238
H -0.761 -1.848 -1.451
C -1.334 1.553 1.661
C 0.772 -0.268 2.809
H 1.453 -1.984 0.789
H -1.566 -0.064 -3.120
H 0.117 -1.128 2.952
H 1.142 2.830 0.268
C 1.448 -1.506 -0.184
H 1.498 2.736 1.985
O 1.397 -2.480 -1.167
F -2.502 -2.880 -0.026
H -1.676 2.207 0.860
H -1.159 2.185 2.536
C 0.647 0.442 -1.546
C -2.141 -0.268 -1.060
H 2.513 1.870 0.839
C -1.509 -2.121 0.457
O 3.393 -0.904 -1.364
C -0.484 1.376 -1.957
H 0.667 0.372 3.687
O 3.272 -0.330 0.721
H -2.997 -0.892 -1.315
H 0.850 -0.228 -2.390
C 0.333 -0.415 -0.295
H 1.557 1.020 -1.380
F -2.005 -1.477 1.526
F -0.579 -2.965 0.924
Si 0.309 0.726 1.296
H 1.804 -0.613 2.773
C -1.745 0.583 -2.257
N 2.828 -0.858 -0.281
C 1.488 2.160 1.057
H 1.968 -2.181 -1.888

Vibrational wavenumbers, cm⁻¹: 49, 55, 90, 95, 116, 136, 140, 147, 157, 161, 177, 184, 204, 212, 230, 234, 242, 248, 271, 283, 306, 312, 333, 365, 380, 390, 432, 461, 485, 504, 514, 572, 581, 642, 673, 688, 702, 703, 705, 728, 770, 775, 786, 814, 840, 865, 866, 876, 888, 896, 910, 930, 976, 993, 1051, 1074, 1097, 1122, 1124, 1162, 1167, 1182, 1203, 1250, 1285, 1290, 1294, 1294, 1300, 1310, 1318, 1344, 1349, 1376, 1384, 1391, 1402, 1409, 1421, 1426, 1459, 1468, 1468, 1473, 1480, 1486, 1491, 1499, 1502, 1515, 1626, 3005, 3026, 3029, 3030, 3035, 3042, 3058, 3074, 3084, 3085, 3090, 3100, 3106, 3113, 3133, 3140, 3146, 3151, 3163, 3732
Zero-point energy: 197.2 kcal/mol
Entropy at 298.15 K (vibrations below 60 cm^-1 counted as 60): 608.6 J/(mol K)
Rotational constants (GHz): 0.427, 0.324, 0.305

C[Si](C)(C)[C@]1([C@@H](O[C@H](N)[C@H]2CS2)[N+](=O)[O-])CCCSC1, C12H24N2O3S2Si

44
C[Si](C)(C)[C@]1([C@@H](O[C@H](N)[C@H]2CS2)[N+](=O)[O-])CCCSC1 C12H24N2O3S2Si
C 2.523 -4.091 -0.814
H -0.174 3.490 -0.982
Si -0.481 1.916 0.939
C -1.936 0.004 -3.109
H -1.860 3.482 -0.449
H 0.831 1.161 -1.397
S -2.698 -0.921 -1.734
C -2.295 0.218 -0.387
C 2.335 -2.641 -0.617
H -2.739 1.189 -0.607
C -1.671 1.937 2.381
C 1.281 2.007 1.544
H 3.043 -1.974 -1.096
C -0.047 0.523 -1.515
H 3.560 -1.320 1.294
H -2.719 0.454 -3.716
H -0.340 1.375 -3.467
C -0.825 3.430 -0.109
H -2.805 -0.175 0.489
H -1.488 1.946 -2.282
H 1.992 1.930 0.721
H -2.709 1.931 2.043
H -0.638 4.317 0.500
O 0.021 -0.958 2.828
H 2.527 -1.660 2.514
O -1.886 -1.566 2.003
H 1.492 1.204 2.247
C -0.780 0.358 -0.146
H 3.359 -4.422 -1.412
C 1.818 -2.145 0.705
N -0.736 -1.172 1.895
H -0.609 -1.807 -0.084
H 1.444 2.964 2.045
C -0.220 -0.938 0.454
S 1.134 -3.387 -1.751
H -1.415 -0.736 -3.717
H 2.242 -4.744 0.000
O 1.149 -0.882 0.492
H 0.335 -0.448 -1.840
N 2.890 -1.999 1.632
C -0.951 1.061 -2.619
H 1.097 -2.862 1.106
H -1.519 2.854 2.954
H -1.531 1.098 3.062

Vibrational wavenumbers, cm⁻¹: 22, 34, 53, 64, 67, 81, 85, 111, 113, 134, 141, 154, 175, 182, 185, 198, 204, 218, 219, 236, 247, 268, 290, 300, 313, 326, 329, 377, 389, 408, 440, 478, 488, 542, 593, 625, 643, 669, 684, 688, 696, 702, 708, 736, 744, 759, 770, 788, 842, 852, 865, 866, 869, 872, 876, 888, 904, 924, 959, 993, 1007, 1018, 1028, 1064, 1076, 1092, 1105, 1120, 1163, 1182, 1196, 1208, 1221, 1251, 1268, 1281, 1288, 1291, 1300, 1306, 1322, 1327, 1343, 1364, 1370, 1392, 1398, 1418, 1451, 1455, 1459, 1460, 1465, 1471, 1474, 1478, 1490, 1491, 1501, 1511, 1603, 1672, 3025, 3026, 3028, 3029, 3046, 3046, 3055, 3056, 3062, 3074, 3093, 3102, 3104, 3108, 3111, 3116, 3124, 3134, 3136, 3138, 3150, 3235, 3505, 3592
Zero-point energy: 227.1 kcal/mol
Entropy at 298.15 K (vibrations below 60 cm^-1 counted as 60): 679.6 J/(mol K)
Rotational constants (GHz): 0.332, 0.238, 0.186

C[Si](C)(C)[C@]1([C@@H](O[C@H](N)[C@@H]2CS2)[N+](=O)[O-])CCCSC1, C12H24N2O3S2Si

44
C[Si](C)(C)[C@]1([C@@H](O[C@H](N)[C@@H]2CS2)[N+](=O)[O-])CCCSC1 C12H24N2O3S2Si
C 0.855 1.345 -2.249
H 0.245 -2.245 4.517
C -1.899 1.598 0.951
H 0.740 4.584 -3.539
H -0.040 3.236 -1.609
H -2.905 -2.248 1.320
H -1.220 2.229 0.377
H 0.214 -3.747 2.527
H -3.901 -0.799 1.337
H 0.375 -1.022 -1.451
H 1.886 0.632 -3.856
H -0.170 -2.833 0.277
C 0.172 -0.734 0.720
H -2.923 1.903 0.728
H 1.932 -0.107 1.844
S 2.349 3.734 -1.858
H 2.845 1.288 -2.662
C 0.804 2.856 -2.171
C 0.585 -1.902 3.541
N 2.280 -0.873 -0.676
H 0.768 1.180 1.580
O 3.125 -0.119 -0.231
S 0.173 -0.147 3.442
H -2.734 -1.069 2.634
C -2.219 -0.517 -1.239
C 0.865 0.119 1.797
N 2.001 0.766 -2.865
C 1.270 3.671 -3.314
H -3.300 -0.376 -1.306
H 1.672 -2.000 3.508
C -2.905 -1.185 1.566
H -1.149 -2.646 2.545
C -0.071 -2.697 2.424
H 1.690 3.150 -4.164
O 0.734 0.934 -0.882
C 0.355 -2.237 1.029
O 2.486 -1.999 -1.102
H -1.758 0.164 -1.953
C 0.809 -0.423 -0.649
H 1.413 -2.490 0.920
H -1.724 1.780 2.011
Si -1.686 -0.209 0.535
H -2.009 -1.539 -1.560
H -0.028 0.994 -2.796

Vibrational wavenumbers, cm⁻¹: 18, 32, 46, 64, 80, 95, 118, 126, 148, 161, 164, 177, 182, 190, 191, 199, 212, 218, 232, 244, 257, 275, 282, 290, 307, 319, 337, 357, 380, 397, 434, 513, 536, 584, 599, 614, 652, 680, 680, 689, 694, 699, 700, 738, 745, 757, 773, 778, 817, 838, 850, 854, 865, 867, 886, 894, 906, 932, 955, 967, 987, 1018, 1050, 1065, 1079, 1092, 1104, 1131, 1156, 1172, 1184, 1189, 1230, 1256, 1263, 1280, 1281, 1288, 1295, 1310, 1320, 1326, 1336, 1366, 1386, 1393, 1398, 1409, 1439, 1459, 1463, 1466, 1470, 1470, 1473, 1476, 1484, 1484, 1492, 1500, 1617, 1653, 3015, 3018, 3024, 3027, 3030, 3035, 3043, 3051, 3060, 3088, 3098, 3101, 3106, 3108, 3126, 3126, 3130, 3134, 3135, 3138, 3164, 3229, 3501, 3637
Zero-point energy: 227.3 kcal/mol
Entropy at 298.15 K (vibrations below 60 cm^-1 counted as 60): 665.7 J/(mol K)
Rotational constants (GHz): 0.412, 0.186, 0.169